**Reaction enthalpies from bond strengths, calculated (gas phase, 298.15 K, bond dissociation enthalpies in kJ/mol, machine-learned potential, ±2 kJ/mol)**

CC(=O)OCC(=O)OCC(=O)O + N (ammonia) -> NCC(=O)OCC(=O)O + CC(=O)O (acetic acid); broken C-O in CC(=O)OCC(=O)OCC(=O)O 347.6, N-H in N (ammonia) 448.6; formed C-N in NCC(=O)OCC(=O)O 346.0, O-H in CC(=O)O (acetic acid) 457.3; ΔH 796.2 - 803.3 = -7.1 kJ/mol